## Reaction energies, calculated (gas phase, 298.15 K, from a machine-learned potential, ±3 kJ/mol)

| reaction | type | reaction enthalpy (kJ/mol) |
| --- | --- | --- |
| CS(=O)(=O)C1CCCO1 + chlorine, ClCl → O=S(=O)(CCl)C1CCCO1 + hydrogen chloride, Cl | chlorination of a saturated carbon | -96.0 |
| CS(=O)C1CCCO1 + chlorine, ClCl → CS(=O)C1(Cl)CCCO1 + hydrogen chloride, Cl | chlorination of a saturated carbon | -137.0 |
| CSC1CCCO1 + hydrogen peroxide, OO → CS(=O)C1CCCO1 + water, O | oxidation of the sulfur atom with hydrogen peroxide | -215.6 |
| C[Si](C)(C)C1CCCO1 + chlorine, ClCl → C[Si](C)(C)C1CCC(Cl)O1 + hydrogen chloride, Cl | chlorination of a saturated carbon | -150.8 |